# Conformers (calculated, isolated molecules, atoms numbered as in the SMILES, hydrogens last, machine-learned potential, ±0.4 kJ/mol)

## CS(=O)(=O)C[C@@H](Sc1nc(Cl)ns1)C1CCC1

conformer,shape,energy above the lowest (kJ/mol)
1,C1-S2-C5-C6 60°; S2-C5-C6-S7 73°; C5-C6-S7-C8 -97°; C6-S7-C8-N9 -19°; C5-C6-C14-C15 169°,0.0
2,C1-S2-C5-C6 -154°; S2-C5-C6-S7 177°; C5-C6-S7-C8 -75°; C6-S7-C8-N9 8°; C5-C6-C14-C15 -64°,1.7
3,C1-S2-C5-C6 161°; S2-C5-C6-S7 -71°; C5-C6-S7-C8 -131°; C6-S7-C8-N9 9°; C5-C6-C14-C15 166°,3.7
4,C1-S2-C5-C6 161°; S2-C5-C6-S7 -76°; C5-C6-S7-C8 -78°; C6-S7-C8-N9 7°; C5-C6-C14-C15 62°,3.8
5,C1-S2-C5-C6 -59°; S2-C5-C6-S7 102°; C5-C6-S7-C8 -136°; C6-S7-C8-N9 21°; C5-C6-C14-C15 170°,3.8

## CS(=O)(=O)C[C@@]1(C(F)(F)F)CSC[C@H]1F

conformer,shape,energy above the lowest (kJ/mol)
1,C1-S2-C5-C6 84°; S2-C5-C6-C7 -62°; C5-C6-C7-F8 -166°,0.0
2,C1-S2-C5-C6 -111°; S2-C5-C6-C7 -179°; C5-C6-C7-F8 -64°,0.6
3,C1-S2-C5-C6 -87°; S2-C5-C6-C7 65°; C5-C6-C7-F8 43°,4.5
4,C1-S2-C5-C6 160°; S2-C5-C6-C7 60°; C5-C6-C7-F8 165°,7.0
5,C1-S2-C5-C6 87°; S2-C5-C6-C7 -68°; C5-C6-C7-F8 -42°,7.1

## CS(=O)(=O)C[C@@]1(O)C[C@@H]([C@@H](O)CN)Cc2nnoc21

conformer,shape,energy above the lowest (kJ/mol)
1,C1-S2-C5-C6 -87°; S2-C5-C6-O7 32°; C5-C6-O7-H25 -64°; C8-C9-C10-O11 59°; C9-C10-O11-H30 164°; hydrogen bond O7-H···O4 2.00 Å; hydrogen bond O11-H···N13 2.18 Å,0.0
2,C1-S2-C5-C6 -143°; S2-C5-C6-O7 60°; C5-C6-O7-H25 -56°; C8-C9-C10-O11 58°; C9-C10-O11-H30 164°; hydrogen bond O7-H···O4 1.92 Å; hydrogen bond O11-H···N13 2.17 Å,1.5
3,C1-S2-C5-C6 70°; S2-C5-C6-O7 -58°; C5-C6-O7-H25 -78°; C8-C9-C10-O11 62°; C9-C10-O11-H30 164°; hydrogen bond O11-H···N13 2.19 Å,3.7
4,C1-S2-C5-C6 77°; S2-C5-C6-O7 -56°; C5-C6-O7-H25 -166°; C8-C9-C10-O11 -180°; C9-C10-O11-H30 85°; hydrogen bond O11-H···N13 2.23 Å,4.0
5,C1-S2-C5-C6 159°; S2-C5-C6-O7 -70°; C5-C6-O7-H25 54°; C8-C9-C10-O11 -66°; C9-C10-O11-H30 -67°; hydrogen bond O7-H···O3 1.97 Å,5.5

## CS(=O)(=O)C[C@@]1(O)C[C@H]([C@@H](O)CN)Cc2nnoc21

conformer,shape,energy above the lowest (kJ/mol)
1,C1-S2-C5-C6 77°; S2-C5-C6-O7 -56°; C5-C6-O7-H25 -174°; C8-C9-C10-O11 -71°; C9-C10-O11-H30 169°; hydrogen bond O7-H···O11 1.78 Å; hydrogen bond O11-H···N13 2.13 Å,0.0
2,C1-S2-C5-C6 -157°; S2-C5-C6-O7 -173°; C5-C6-O7-H25 -173°; C8-C9-C10-O11 -71°; C9-C10-O11-H30 170°; hydrogen bond O7-H···O11 1.80 Å; hydrogen bond O11-H···N13 2.15 Å,8.7
3,C1-S2-C5-C6 -170°; S2-C5-C6-O7 -173°; C5-C6-O7-H25 -179°; C8-C9-C10-O11 -54°; C9-C10-O11-H30 163°; hydrogen bond O11-H···N13 2.15 Å,18.8
4,C1-S2-C5-C6 75°; S2-C5-C6-O7 -58°; C5-C6-O7-H25 -174°; C8-C9-C10-O11 -72°; C9-C10-O11-H30 -171°; hydrogen bond O7-H···O11 1.81 Å,20.6

## CS(=O)(=O)C[C@@]1(O)C[C@H]([C@H](O)CN)Cc2nnoc21

conformer,shape,energy above the lowest (kJ/mol)
1,C1-S2-C5-C6 69°; S2-C5-C6-O7 -62°; C5-C6-O7-H25 -176°; C8-C9-C10-O11 -171°; C9-C10-O11-H30 -159°; hydrogen bond O11-H···N13 2.10 Å,0.0
2,C1-S2-C5-C6 -63°; S2-C5-C6-O7 -175°; C5-C6-O7-H25 -177°; C8-C9-C10-O11 -170°; C9-C10-O11-H30 -88°; hydrogen bond O11-H···N13 2.10 Å; hydrogen bond N13-H···O4 2.15 Å,1.1
3,C1-S2-C5-C6 96°; S2-C5-C6-O7 51°; C5-C6-O7-H25 -49°; C8-C9-C10-O11 -83°; C9-C10-O11-H30 72°; hydrogen bond O7-H···O3 1.83 Å; hydrogen bond O11-H···O7 1.93 Å,2.1
4,C1-S2-C5-C6 159°; S2-C5-C6-O7 -69°; C5-C6-O7-H25 52°; C8-C9-C10-O11 174°; C9-C10-O11-H30 167°; hydrogen bond O7-H···O4 1.93 Å,5.4
5,C1-S2-C5-C6 -156°; S2-C5-C6-O7 68°; C5-C6-O7-H25 -57°; C8-C9-C10-O11 -59°; C9-C10-O11-H30 -163°; hydrogen bond O7-H···O4 1.99 Å; hydrogen bond O11-H···N13 2.17 Å,5.7

## CS(=O)(=O)C[C@@H]1CN[C@@H]2CCN(C(N)=O)CO[C@@H]12

conformer,shape,energy above the lowest (kJ/mol)
1,C1-S2-C5-C6 174°; S2-C5-C6-C7 -174°; C11-N12-C13-N14 -165°; N12-C13-N14-H33 40°; hydrogen bond N14-H···O4 2.25 Å,0.0
2,C1-S2-C5-C6 102°; S2-C5-C6-C7 63°; C11-N12-C13-N14 21°; N12-C13-N14-H33 168°,3.8
3,C1-S2-C5-C6 -72°; S2-C5-C6-C7 -75°; C11-N12-C13-N14 167°; N12-C13-N14-H33 -173°; hydrogen bond N14-H···O17 2.27 Å,4.3
4,C1-S2-C5-C6 -174°; S2-C5-C6-C7 -68°; C11-N12-C13-N14 -166°; N12-C13-N14-H33 36°; hydrogen bond N14-H···O17 2.27 Å,6.1
5,C1-S2-C5-C6 -175°; S2-C5-C6-C7 58°; C11-N12-C13-N14 -165°; N12-C13-N14-H33 171°; hydrogen bond N14-H···O17 2.29 Å,7.1